## Vibrations (computed, isolated molecules, harmonic)

### N#Cc1cc([C@H](O)c2ccccc2)cc2ccnnc12, C16H11N3O

Frequencies (harmonic, cm-1): 19, 26, 41, 98, 116, 124, 169, 174, 191, 239, 275, 289, 324, 358, 368, 409, 416, 440, 447, 504, 506, 552, 572, 599, 624, 638, 649, 671, 712, 728, 774, 798, 821, 833, 853, 862, 914, 924, 937, 938, 976, 992, 994, 1011, 1018, 1043, 1048, 1079, 1090, 1107, 1126, 1162, 1175, 1195, 1197, 1225, 1237, 1263, 1301, 1307, 1328, 1348, 1377, 1408, 1418, 1444, 1465, 1491, 1515, 1531, 1603, 1627, 1635, 1652, 1666, 2284, 2998, 3171, 3179, 3187, 3191, 3192, 3200, 3209, 3211, 3214, 3838
Zero-point energy: 615.2 kJ/mol
Entropy at 298.15 K (vibrations below 60 cm^-1 counted as 60): 528.6 J/(mol K)
Rotational constants (GHz): 0.630, 0.209, 0.180

### N#Cc1cc([C@H](OC(F)(F)F)Sc2cnco2)cnn1, C10H5F3N4O2S

Frequencies (harmonic, cm-1): 22, 25, 30, 43, 58, 63, 95, 116, 143, 161, 206, 233, 246, 306, 318, 354, 365, 456, 468, 490, 495, 504, 558, 589, 621, 633, 639, 655, 667, 693, 753, 762, 785, 870, 888, 902, 925, 930, 955, 962, 985, 1031, 1075, 1100, 1112, 1147, 1159, 1163, 1206, 1212, 1232, 1253, 1263, 1301, 1318, 1333, 1382, 1411, 1444, 1510, 1581, 1584, 1636, 2294, 3088, 3187, 3227, 3276, 3281
Zero-point energy: 399.4 kJ/mol
Entropy at 298.15 K (vibrations below 60 cm^-1 counted as 60): 567.1 J/(mol K)
Rotational constants (GHz): 0.417, 0.249, 0.210

### N#Cc1cc(/C=C/[C@H]2C[C@@H]3CCC[C@H]32)cc2ncoc12, C17H16N2O

Frequencies (harmonic, cm-1): 12, 36, 50, 71, 106, 120, 125, 155, 173, 220, 244, 251, 290, 339, 368, 388, 391, 430, 444, 468, 548, 551, 587, 591, 620, 635, 660, 680, 712, 764, 774, 799, 831, 848, 862, 887, 894, 904, 915, 916, 920, 925, 946, 977, 984, 988, 1014, 1047, 1051, 1067, 1101, 1108, 1145, 1149, 1177, 1192, 1194, 1216, 1224, 1245, 1246, 1252, 1262, 1270, 1280, 1299, 1308, 1319, 1321, 1334, 1340, 1362, 1396, 1413, 1421, 1442, 1488, 1492, 1506, 1518, 1518, 1565, 1656, 1660, 1702, 2285, 3001, 3018, 3053, 3055, 3064, 3069, 3082, 3098, 3109, 3124, 3129, 3140, 3147, 3196, 3210, 3282
Zero-point energy: 770.2 kJ/mol
Entropy at 298.15 K (vibrations below 60 cm^-1 counted as 60): 545.7 J/(mol K)
Rotational constants (GHz): 0.758, 0.133, 0.123

### N#Cc1cc(/C=C/[C@H]2C[C@@H]3CCC[C@@H]32)cc2ncoc12, C17H16N2O

Frequencies (harmonic, cm-1): 5, 32, 37, 70, 80, 121, 129, 178, 192, 214, 240, 263, 294, 342, 376, 393, 394, 418, 445, 488, 535, 571, 586, 599, 622, 629, 652, 693, 773, 774, 814, 830, 834, 856, 864, 875, 885, 901, 904, 918, 926, 938, 960, 970, 971, 988, 994, 1044, 1049, 1072, 1077, 1104, 1108, 1149, 1163, 1182, 1189, 1203, 1221, 1234, 1257, 1263, 1268, 1278, 1287, 1301, 1318, 1320, 1337, 1340, 1342, 1352, 1358, 1372, 1398, 1449, 1481, 1487, 1494, 1509, 1511, 1562, 1654, 1660, 1702, 2285, 3037, 3038, 3042, 3048, 3053, 3083, 3090, 3091, 3097, 3107, 3112, 3129, 3144, 3201, 3211, 3283
Zero-point energy: 769.9 kJ/mol
Entropy at 298.15 K (vibrations below 60 cm^-1 counted as 60): 544.9 J/(mol K)
Rotational constants (GHz): 0.881, 0.125, 0.114

### N#Cc1cc(/C=N/O)c[nH]1, C6H5N3O

Frequencies (harmonic, cm-1): 92, 96, 121, 188, 188, 378, 381, 405, 438, 468, 514, 555, 584, 647, 661, 796, 814, 858, 955, 985, 989, 1009, 1143, 1172, 1252, 1288, 1334, 1428, 1444, 1471, 1542, 1611, 1691, 2280, 3126, 3269, 3277, 3680, 3844
Zero-point energy: 281.0 kJ/mol
Entropy at 298.15 K (vibrations below 60 cm^-1 counted as 60): 390.7 J/(mol K)
Rotational constants (GHz): 4.200, 0.620, 0.541

### N#Cc1cc(/C=N/O)cc2cccc(/C=N\O)c12, C13H9N3O2

Frequencies (harmonic, cm-1): 24, 57, 62, 98, 123, 133, 164, 181, 207, 213, 262, 307, 346, 360, 389, 416, 423, 426, 447, 489, 491, 534, 544, 601, 607, 621, 644, 658, 753, 780, 799, 817, 865, 896, 906, 930, 939, 950, 963, 993, 997, 1002, 1025, 1057, 1123, 1184, 1196, 1239, 1262, 1283, 1303, 1340, 1368, 1375, 1400, 1407, 1440, 1453, 1502, 1541, 1623, 1638, 1662, 1680, 1691, 2274, 3126, 3171, 3183, 3195, 3202, 3214, 3216, 3837, 3838
Zero-point energy: 517.2 kJ/mol
Entropy at 298.15 K (vibrations below 60 cm^-1 counted as 60): 520.4 J/(mol K)
Rotational constants (GHz): 0.801, 0.251, 0.197